Bond strengths of Brc1cnccc1-c1ccccc1, calculated (isolated molecules, 298.15 K, machine-learned potential, ±0.02 eV):

bond,radicals formed,bond dissociation enthalpy (eV)
C-Br,bromine atom ([Br]) + [c]1cnccc1-c1ccccc1,3.446
C-C,Brc1[c]ccnc1 + phenyl radical ([c]1ccccc1),5.068
C-H,Brc1[c]nccc1-c1ccccc1 + hydrogen atom ([H]),4.699
C-H,Brc1cn[c]cc1-c1ccccc1 + hydrogen atom ([H]),4.688
C-H,Brc1cnc[c]c1-c1ccccc1 + hydrogen atom ([H]),4.922
C-H,Brc1cnccc1-c1[c]cccc1 + hydrogen atom ([H]),4.920
C-H,Brc1cnccc1-c1c[c]ccc1 + hydrogen atom ([H]),4.894
C-H,Brc1cnccc1-c1cc[c]cc1 + hydrogen atom ([H]),4.900